Calculated bonds broken and formed (gas phase, 298.15 K, bond dissociation enthalpies in kcal/mol, from a machine-learned potential, ±0.5 kcal/mol)

CS(=O)C1=CC1C(F)F + S (hydrogen sulfide) -> FC(F)S + CS(=O)C1=CC1
Broken: C-C in CS(=O)C1=CC1C(F)F 89.9, S-H in S (hydrogen sulfide) 90.9
Formed: C-S in FC(F)S 75.6, C-H in CS(=O)C1=CC1 93.6
ΔH = 180.8 - 169.2 = 11.6 kcal/mol

CSC1=CC1 + [H][H] (hydrogen) -> C1=CC1 + CS (methanethiol)
Broken: C-S in CSC1=CC1 87.2, H-H in [H][H] (hydrogen) 104.1
Formed: C-H in C1=CC1 109.1, S-H in CS (methanethiol) 86.1
ΔH = 191.3 - 195.2 = -3.9 kcal/mol